Computed isomers (isolated molecules, 298.15 K)

**C9H14O3 (±0.9 kJ/mol)**

isomer	enthalpy above the lowest of these (kJ/mol)
C=C(C)/C(O)=C\C(=O)CCOC	56
C=C(C)/C(O)=C/C(=O)CCOC	0

**C11H21F3N4O (±1.2 kJ/mol)**

isomer	enthalpy above the lowest of these (kJ/mol)
N[C@H]1CCC[C@]2(N)CNCN[C@H]2[C@H](OC(F)(F)F)C1	0
N[C@H]1CCC[C@]2(N)CNCN[C@@H]2[C@@H](OC(F)(F)F)C1	23
N[C@H]1CCC[C@]2(N)CNCN[C@@H]2[C@H](OC(F)(F)F)C1	3
N[C@H]1CCC[C@]2(N)CNCN[C@H]2[C@@H](OC(F)(F)F)C1	15

**C15H25BO6Si (±1.4 kJ/mol)**

isomer	enthalpy above the lowest of these (kJ/mol)
CCOc1cc(C(=O)O[C@H]2CC[C@@](B(O)O)([Si](C)(C)C)C2)co1	0
CCOc1cc(C(=O)O[C@H]2CC[C@](B(O)O)([Si](C)(C)C)C2)co1	5

**C7H9BrN4O4 (±3 kJ/mol)**

isomer	enthalpy above the lowest of these (kJ/mol)
COc1nc(C(=O)O[C@H](C)Br)n(C(N)=O)n1	0
NNc1cc(C(=O)O)c(OCNO)c(Br)n1	249

**C13H11NO (±1 kJ/mol)**

isomer	enthalpy above the lowest of these (kJ/mol)
C=C(/C=C/c1ccc(C#N)cc1)C(C)=O	0
C=C(/C=C\c1ccc(C#N)cc1)C(C)=O	13

**C3H2N2 (±1 kJ/mol)**

isomer	enthalpy above the lowest of these (kJ/mol)
N#CCC#N	0
[C-]#[N+]CC#N	101

**C8H11F3O3 (±1 kJ/mol)**

isomer	enthalpy above the lowest of these (kJ/mol)
COC(=O)[C@H]1CCC[C@@H](C(F)(F)F)O1	3
COC(=O)[C@H]1CCC[C@H](C(F)(F)F)O1	0

**C10H15F2N5O2Si (±1.3 kJ/mol)**

isomer	enthalpy above the lowest of these (kJ/mol)
C[Si](C)(C)C#C[C@H](Cc1nnnn1C(F)F)O/C=N\O	0
C[Si](C)(C)C#C[C@H](Cc1nnnn1C(F)F)O/C=N/O	0